Distorted molecules: calculated forces (eV/Å, ±0.009) and positions (Å); atoms in the order of the SMILES, hydrogens last

## CC(=O)OCBr

Energy above the relaxed shape: 1.311 eV

11
forces, positions
C -2.004 3.812 -3.240 0.383 -1.875 -0.215
C -10.129 -7.883 -3.042 0.589 -0.334 0.033
O 12.090 6.061 3.681 1.536 0.104 0.338
O -2.280 1.060 -0.499 -0.563 0.306 -0.101
C 3.820 -1.298 -0.922 -0.531 1.727 0.153
Br -2.369 0.924 -0.585 -2.168 2.463 0.066
H -1.128 -0.980 1.438 -0.357 -2.214 0.422
H 2.281 -1.405 0.382 1.293 -2.329 -0.215
H 0.536 -0.221 1.177 -0.061 -1.920 -1.261
H 0.571 0.163 0.764 -0.210 1.861 1.155
H -1.390 -0.234 0.848 0.257 2.165 -0.548

## OC[C@H]1N[C@H]1[C@H]1CO1

Energy above the relaxed shape: 0.357 eV

17
forces, positions
O 0.778 -0.332 -1.146 -0.978 0.351 -1.944
C -0.884 0.002 3.658 -0.090 -0.749 -1.837
C -1.867 1.499 0.283 1.142 -0.497 -0.886
N 0.095 -1.738 0.736 1.354 0.911 -0.362
C -0.758 0.269 -1.786 1.012 -0.211 0.585
C 0.591 1.087 0.022 -0.298 -0.293 1.316
C -0.873 -2.573 -0.729 -0.850 0.923 1.972
O -0.227 0.036 0.188 -1.414 0.366 0.750
H -0.374 0.012 0.895 -1.412 0.481 -1.115
H 0.690 0.865 -0.703 -0.650 -1.657 -1.435
H 0.603 -0.480 -2.013 0.292 -0.925 -2.778
H 0.772 -0.254 -0.078 2.023 -0.968 -1.242
H -0.356 0.185 -0.471 0.486 1.407 -0.495
H 1.045 -0.279 0.744 1.812 -0.519 1.190
H -0.127 -0.159 0.105 -0.508 -1.256 1.754
H 1.164 1.889 -0.205 -0.415 1.839 1.814
H -0.274 -0.028 0.497 -1.500 0.810 2.808

## COC(=O)[C@H]1O[C@H]1C(C)C

Energy above the relaxed shape: 0.967 eV

22
forces, positions
C 0.559 2.034 -4.805 -1.172 2.181 -2.562
O -0.240 0.494 -1.219 -0.019 1.489 -2.147
C -0.806 -0.240 5.760 0.104 1.511 -0.872
O 2.530 -1.177 -3.034 -0.715 1.996 -0.034
C -1.170 2.577 -3.159 1.357 0.692 -0.437
O 0.240 -0.091 1.282 1.818 0.861 0.834
C 1.465 -1.425 1.395 1.232 -0.406 0.432
C -1.331 0.232 1.139 0.013 -0.823 1.121
C 0.599 -2.161 -0.061 -0.715 -1.832 0.280
C -0.539 -0.546 0.011 0.320 -1.378 2.521
H 0.192 0.306 2.249 -1.156 2.085 -3.742
H -0.084 -1.721 0.271 -1.148 3.300 -2.359
H -1.327 -0.466 1.177 -2.053 1.678 -2.322
H 0.078 -0.112 -0.135 2.107 0.694 -1.218
H -0.366 0.227 -0.099 2.004 -1.187 0.349
H 0.156 0.009 -0.252 -0.632 0.048 1.281
H -0.102 0.150 -0.058 -0.993 -1.483 -0.708
H -0.275 0.487 -0.004 -1.571 -2.274 0.789
H -0.339 0.987 -0.127 -0.069 -2.753 0.146
H 0.304 -0.425 -0.272 0.748 -0.590 3.157
H -0.590 0.892 0.568 0.986 -2.279 2.399
H 1.049 -0.032 -0.630 -0.650 -1.656 3.030

## COC(CO)(CNC(C)=O)OC

Energy above the relaxed shape: 1.115 eV

27
forces, positions
C -0.007 -0.025 -0.010 -0.591 1.986 1.678
O 0.046 -0.020 0.005 0.417 1.289 0.967
C -0.106 0.011 0.004 0.208 -0.102 0.821
C -0.033 0.118 0.033 1.466 -0.576 0.094
O -0.106 -0.093 -0.181 1.479 -1.961 -0.123
C 0.043 0.151 -0.179 -1.066 -0.423 0.039
N -0.648 1.164 0.845 -1.115 0.202 -1.262
C -5.715 14.716 -0.714 -0.665 -0.421 -2.376
C -0.204 0.689 -0.240 -0.753 0.364 -3.658
O 6.566 -16.603 0.157 -0.271 -1.424 -2.359
O 0.066 -0.032 0.056 -0.014 -0.729 2.050
C -0.025 0.019 -0.029 1.113 -0.815 2.909
H -0.006 0.000 -0.006 -1.504 2.094 1.087
H 0.003 0.004 0.007 -0.836 1.483 2.613
H 0.006 0.003 0.002 -0.192 2.974 1.887
H 0.028 -0.014 -0.003 2.331 -0.314 0.699
H 0.006 0.016 0.008 1.542 -0.013 -0.838
H 0.110 -0.023 0.158 0.927 -2.124 -0.901
H -0.022 -0.041 0.047 -1.117 -1.499 -0.096
H 0.017 -0.042 0.019 -1.930 -0.116 0.625
H -0.011 -0.018 0.096 -1.356 1.173 -1.327
H 0.011 0.033 -0.116 -1.213 1.342 -3.529
H 0.001 0.009 0.016 0.251 0.486 -4.057
H -0.027 -0.012 0.003 -1.328 -0.214 -4.376
H 0.003 -0.006 0.005 1.609 0.153 3.006
H 0.007 -0.006 0.004 0.731 -1.121 3.878
H -0.003 0.004 0.015 1.822 -1.559 2.547

## C=C[C@H](C#CC)O/C=C/C(=C)C

Energy above the relaxed shape: 2.090 eV

26
forces, positions
C 1.773 -0.426 -6.325 -1.247 -0.227 4.034
C -0.756 1.197 4.696 -1.046 0.590 2.927
C -0.319 -2.891 -0.656 -0.478 0.267 1.639
C -5.321 -2.535 1.034 0.815 0.893 1.401
C 7.385 3.470 -0.907 1.825 1.354 1.084
C -3.952 1.970 -2.058 3.202 2.001 0.893
O -0.635 0.835 -1.285 -1.477 0.584 0.700
C -0.374 1.278 4.082 -1.352 0.081 -0.599
C -0.253 -0.979 -6.353 -0.410 -0.751 -0.905
C -0.821 0.193 1.606 -0.343 -1.164 -2.419
C -4.340 1.708 -4.313 0.652 -1.985 -2.802
C 1.063 -5.983 0.225 -1.509 -0.696 -3.358
H -0.115 0.128 0.577 -1.050 -1.281 3.831
H -1.090 1.114 2.791 -1.584 0.094 4.924
H -0.128 -0.662 -0.182 -1.185 1.678 3.091
H 0.645 0.820 -0.126 -0.427 -0.862 1.628
H 0.258 0.078 0.168 3.408 1.923 -0.178
H -0.249 -1.366 -0.203 3.190 3.109 1.139
H 2.019 -1.597 1.710 3.949 1.567 1.419
H -0.571 0.130 -0.879 -2.173 0.436 -1.151
H 1.754 -0.531 1.871 0.445 -1.023 -0.424
H 3.688 -1.413 3.068 1.404 -2.236 -2.235
H 0.198 0.154 0.841 0.655 -2.305 -3.865
H -0.214 3.386 -0.429 -1.493 0.305 -3.460
H -0.533 1.213 1.824 -1.332 -1.242 -4.380
H 0.888 0.712 -0.781 -2.461 -1.092 -2.889

## C=C(C)[C@H]1O[C@@H]1CO

Energy above the relaxed shape: 0.610 eV

18
forces, positions
C 0.032 -0.011 0.027 -2.385 0.049 -0.116
C -0.015 -0.009 0.042 -1.211 0.673 -0.204
C -0.007 0.000 -0.037 -0.997 1.946 -0.965
C -0.111 -0.012 -0.109 0.002 0.134 0.460
O 0.530 -0.105 -0.075 -0.125 -1.115 1.156
C 0.838 0.289 -0.745 0.672 -1.074 -0.032
C -5.365 -3.904 7.726 2.206 -1.282 0.098
O 0.760 0.329 -1.113 2.604 -0.699 1.368
H -0.001 0.004 -0.008 -2.483 -0.861 0.458
H -0.031 0.012 -0.021 -3.260 0.445 -0.610
H 0.004 0.006 0.009 -0.630 2.735 -0.307
H -0.010 0.004 0.015 -0.250 1.810 -1.750
H 0.012 -0.004 0.004 -1.923 2.284 -1.425
H 0.016 -0.006 0.009 0.625 0.856 0.977
H -0.108 0.009 0.034 0.223 -1.583 -0.880
H 3.366 2.392 -4.538 2.717 -0.935 -0.637
H 0.297 1.267 -0.726 2.301 -2.411 0.242
H -0.207 -0.257 -0.495 1.980 -0.928 2.064

## C[S@](=O)[C@H]1C[C@H]1/C=C/CO

Energy above the relaxed shape: 3.020 eV

22
forces, positions
C 2.569 2.648 -3.889 -0.659 1.232 -2.868
S -0.072 -1.751 2.462 0.199 0.230 -1.837
O 0.465 -0.506 0.011 -0.916 -0.609 -1.280
C 1.758 -0.420 1.222 0.527 1.436 -0.572
C 3.169 -0.793 1.723 -0.431 1.759 0.476
C -1.347 -1.401 -2.106 1.036 1.055 0.914
C -4.073 3.362 3.454 1.097 -0.518 1.129
C 9.195 0.426 -5.132 -0.001 -1.133 1.860
C -0.803 -4.400 1.497 0.069 -2.547 1.730
O 0.498 0.902 0.522 -0.872 -3.066 0.719
H -1.748 1.104 1.371 -1.410 1.777 -2.431
H -1.360 -1.301 0.931 0.093 1.982 -3.382
H -0.307 -0.546 -0.546 -1.052 0.631 -3.655
H 0.264 1.386 -1.039 1.283 2.107 -0.857
H -0.630 0.374 -0.363 -0.449 2.727 0.935
H -0.883 -0.270 0.199 -1.209 1.049 0.566
H -1.656 -1.037 -0.447 1.914 1.718 1.235
H 0.354 -0.839 -0.178 2.068 -0.921 0.975
H -4.436 2.456 0.805 -0.864 -0.685 1.909
H -1.709 1.474 0.922 1.096 -3.057 1.467
H 0.615 -0.577 -2.171 -0.301 -2.877 2.803
H 0.136 -0.289 0.754 -0.861 -2.446 -0.045

## N#CC/C=C\C=C\[C@H]1CO1

Energy above the relaxed shape: 0.586 eV

19
forces, positions
N 1.086 3.805 6.654 1.509 3.995 2.105
C -1.027 -3.936 -7.184 1.345 3.445 1.167
C -1.255 0.184 1.329 1.153 2.754 -0.131
C -0.044 3.782 -0.398 -0.293 2.370 -0.325
C -0.873 -2.359 0.537 -0.819 1.182 -0.402
C -2.449 0.133 -1.034 -0.073 -0.068 -0.171
C 0.244 -0.012 -0.249 -0.691 -1.254 -0.293
C -0.510 -1.155 0.334 0.025 -2.516 -0.166
C 0.680 -1.609 0.890 -0.650 -3.715 0.361
O 0.077 0.993 0.080 -0.363 -3.648 -1.023
H 1.130 -1.354 0.150 1.741 1.893 -0.147
H 0.105 0.764 -0.733 1.520 3.374 -0.908
H 0.567 -0.918 0.078 -0.961 3.260 -0.447
H 0.871 -0.070 0.075 -1.913 1.102 -0.561
H 1.559 0.065 0.350 0.955 -0.035 -0.015
H -0.140 0.153 -0.022 -1.747 -1.332 -0.509
H 0.475 -0.017 -0.076 1.079 -2.447 0.012
H -1.191 1.505 -0.697 -0.019 -4.522 0.899
H 0.696 0.048 -0.086 -1.724 -3.688 0.619